**Reaction enthalpies from bond strengths, computed (isolated molecules, 298.15 K, bond dissociation enthalpies in kcal/mol, machine-learned potential, ±0.5 kcal/mol)**

CC(C)c1ccc(S(C)(=O)=O)nc1 + ClCl → CC(Cl)c1ccc(S(C)(=O)=O)nc1 + CCl; broken C-C in CC(C)c1ccc(S(C)(=O)=O)nc1 76.1, Cl-Cl in ClCl 57.8; formed C-Cl in CC(Cl)c1ccc(S(C)(=O)=O)nc1 70.8, C-Cl in CCl 83.6; ΔH 133.9 - 154.4 = -20.5 kcal/mol

CSCC(=O)C(=O)O + Cl → CCl + O=C(O)C(=O)CS; broken C-S in CSCC(=O)C(=O)O 75.8, Cl-H in Cl 103.0; formed C-Cl in CCl 83.6, S-H in O=C(O)C(=O)CS 88.2; ΔH 178.8 - 171.8 = 7.0 kcal/mol